**Computed proton affinities of Oc1ccc(-c2ccccc2)[nH]1 (gas phase, 298.15 K, ±0.02 eV)**

| ion formed | atom | proton affinity (eV) |
| --- | --- | --- |
| [OH2+]c1ccc(-c2ccccc2)[nH]1 | O | 7.568 |